## Computed bond dissociation enthalpies (gas phase, 298.15 K, from a machine-learned potential, ±0.02 eV)

### CCC1CCN(C#N)C1

bond  radicals formed            bond dissociation enthalpy (eV)
C-N   CCC1CC[N]C1 + [C]#N        4.713
C-H   [CH2]CC1CCN(C#N)C1 + [H]   4.400
C-H   C[CH]C1CCN(C#N)C1 + [H]    4.290
C-H   CCC1[CH]CN(C#N)C1 + [H]    4.279
C-H   CC[C]1CCN(C#N)C1 + [H]     4.193
C-H   CCC1[CH]N(C#N)CC1 + [H]    4.037
C-H   CCC1C[CH]N(C#N)C1 + [H]    4.034
C-C   [CH3] + [CH2]C1CCN(C#N)C1  3.894
C-C   [CH2]C + N#CN1C[CH]CC1     3.787

### CCC1CCN(C(=O)O)C1

bond  radicals formed               bond dissociation enthalpy (eV)
C-O   CCC1CCN([C]=O)C1 + [OH]       4.722
O-H   CCC1CCN(C([O])=O)C1 + [H]     4.718
C-H   [CH2]CC1CCN(C(=O)O)C1 + [H]   4.401
C-H   CCC1[CH]CN(C(=O)O)C1 + [H]    4.305
C-H   C[CH]C1CCN(C(=O)O)C1 + [H]    4.289
C-H   CC[C]1CCN(C(=O)O)C1 + [H]     4.224
C-N   CCC1CC[N]C1 + O=[C]O          4.191
C-H   CCC1[CH]N(C(=O)O)CC1 + [H]    4.012
C-H   CCC1C[CH]N(C(=O)O)C1 + [H]    4.009
C-C   [CH3] + [CH2]C1CCN(C(=O)O)C1  3.889
C-C   [CH2]C + O=C(O)N1C[CH]CC1     3.823

### CCC1CCN(C(=O)OC)C1

bond  radicals formed                bond dissociation enthalpy (eV)
C-H   [CH2]CC1CCN(C(=O)OC)C1 + [H]   4.397
C-H   CCC1[CH]CN(C(=O)OC)C1 + [H]    4.302
C-O   CCC1CCN([C]=O)C1 + C[O]        4.289
C-H   [CH2]OC(=O)N1CCC(CC)C1 + [H]   4.288
C-H   C[CH]C1CCN(C(=O)OC)C1 + [H]    4.288
C-H   CC[C]1CCN(C(=O)OC)C1 + [H]     4.221
C-N   CCC1CC[N]C1 + CO[C]=O          4.189
C-H   CCC1[CH]N(C(=O)OC)CC1 + [H]    4.002
C-H   CCC1C[CH]N(C(=O)OC)C1 + [H]    4.000
C-C   [CH3] + [CH2]C1CCN(C(=O)OC)C1  3.887
C-C   [CH2]C + COC(=O)N1C[CH]CC1     3.819
C-O   CCC1CCN(C([O])=O)C1 + [CH3]    3.726

### CCC1CCN(C(C)=O)C1

bond  radicals formed               bond dissociation enthalpy (eV)
C-H   [CH2]CC1CCN(C(C)=O)C1 + [H]   4.394
C-H   CCC1[CH]CN(C(C)=O)C1 + [H]    4.300
C-H   C[CH]C1CCN(C(C)=O)C1 + [H]    4.292
C-H   [CH2]C(=O)N1CCC(CC)C1 + [H]   4.274
C-H   CC[C]1CCN(C(C)=O)C1 + [H]     4.221
C-N   CCC1CC[N]C1 + C[C]=O          3.939
C-H   CCC1[CH]N(C(C)=O)CC1 + [H]    3.938
C-H   CCC1C[CH]N(C(C)=O)C1 + [H]    3.936
C-C   [CH3] + [CH2]C1CCN(C(C)=O)C1  3.886
C-C   [CH2]C + CC(=O)N1C[CH]CC1     3.822
C-C   CCC1CCN([C]=O)C1 + [CH3]      3.795